Calculated conformers (isolated molecules, atoms numbered as in the SMILES, hydrogens last, ±0.4 kJ/mol):

**COC(=O)c1cc(F)cnc1CC[C@]12CCC[C@H]1NCO2**

conformer: shape | energy above the lowest (kJ/mol)
- 1: C1-O2-C3-O4 1°; O2-C3-C5-C6 18°; N10-C11-C12-C13 90°; C11-C12-C13-C14 -178°; C12-C13-C14-C15 -59° | 0.0
- 2: C1-O2-C3-O4 0°; O2-C3-C5-C6 -26°; N10-C11-C12-C13 -88°; C11-C12-C13-C14 179°; C12-C13-C14-C15 -62° | 1.5
- 3: C1-O2-C3-O4 2°; O2-C3-C5-C6 -153°; N10-C11-C12-C13 -114°; C11-C12-C13-C14 66°; C12-C13-C14-C15 175° | 3.5
- 4: C1-O2-C3-O4 -4°; O2-C3-C5-C6 29°; N10-C11-C12-C13 -78°; C11-C12-C13-C14 -83°; C12-C13-C14-C15 -68° | 3.8
- 5: C1-O2-C3-O4 0°; O2-C3-C5-C6 -18°; N10-C11-C12-C13 -88°; C11-C12-C13-C14 -177°; C12-C13-C14-C15 -178° | 4.4

**COC(=O)c1cc(F)cnc1CC[C@]12CCC[C@@H]1NCO2**

- 1: C1-O2-C3-O4 -1°; O2-C3-C5-C6 -27°; N10-C11-C12-C13 -89°; C11-C12-C13-C14 -179°; C12-C13-C14-C15 -84° | 0.0
- 2: C1-O2-C3-O4 0°; O2-C3-C5-C6 21°; N10-C11-C12-C13 89°; C11-C12-C13-C14 177°; C12-C13-C14-C15 -79° | 0.5
- 3: C1-O2-C3-O4 -4°; O2-C3-C5-C6 25°; N10-C11-C12-C13 -78°; C11-C12-C13-C14 -79°; C12-C13-C14-C15 -79° | 0.5
- 4: C1-O2-C3-O4 5°; O2-C3-C5-C6 -37°; N10-C11-C12-C13 72°; C11-C12-C13-C14 60°; C12-C13-C14-C15 -97° | 2.2
- 5: C1-O2-C3-O4 2°; O2-C3-C5-C6 -151°; N10-C11-C12-C13 -40°; C11-C12-C13-C14 -81°; C12-C13-C14-C15 -96° | 8.4

**COC(=O)c1cc(N)c(C#N)c2[nH]c(C)c(C[C@H]3CCNC3)c12**

- 1: C1-O2-C3-O4 -2°; O2-C3-C5-C6 -39°; C6-C7-N8-H28 162°; C14-C16-C17-C18 107°; C16-C17-C18-C19 178° | 0.0
- 2: C1-O2-C3-O4 1°; O2-C3-C5-C6 30°; C6-C7-N8-H28 162°; C14-C16-C17-C18 91°; C16-C17-C18-C19 173° | 1.9
- 3: C1-O2-C3-O4 -1°; O2-C3-C5-C6 -30°; C6-C7-N8-H28 -163°; C14-C16-C17-C18 -93°; C16-C17-C18-C19 72° | 2.9
- 4: C1-O2-C3-O4 2°; O2-C3-C5-C6 29°; C6-C7-N8-H28 -27°; C14-C16-C17-C18 92°; C16-C17-C18-C19 171° | 3.5
- 5: C1-O2-C3-O4 1°; O2-C3-C5-C6 36°; C6-C7-N8-H28 -27°; C14-C16-C17-C18 -93°; C16-C17-C18-C19 -57° | 3.7

**COC(=O)c1cc(N)ncc1SCN**

- 1: C1-O2-C3-O4 1°; O2-C3-C5-C6 -53°; C6-C7-N8-H19 -166°; C10-C11-S12-C13 -97°; C11-S12-C13-N14 62° | 0.0
- 2: C1-O2-C3-O4 -4°; O2-C3-C5-C6 97°; C6-C7-N8-H19 165°; C10-C11-S12-C13 82°; C11-S12-C13-N14 59° | 0.9
- 3: C1-O2-C3-O4 4°; O2-C3-C5-C6 -113°; C6-C7-N8-H19 -164°; C10-C11-S12-C13 75°; C11-S12-C13-N14 61° | 5.3
- 4: C1-O2-C3-O4 0°; O2-C3-C5-C6 -45°; C6-C7-N8-H19 -27°; C10-C11-S12-C13 -98°; C11-S12-C13-N14 -178° | 5.7
- 5: C1-O2-C3-O4 4°; O2-C3-C5-C6 -125°; C6-C7-N8-H19 -25°; C10-C11-S12-C13 93°; C11-S12-C13-N14 -177° | 7.7

**COC(=O)c1cc(/N=C/c2cc(/N=N\c3ccon3)nnn2)c[nH]1**

- 1: C1-O2-C3-O4 1°; O2-C3-C5-C6 1°; C6-C7-N8-C9 1°; N8-C9-C10-C11 0°; C11-C12-N13-N14 -128° | 0.0
- 2: C1-O2-C3-O4 0°; O2-C3-C5-C6 180°; C6-C7-N8-C9 0°; N8-C9-C10-C11 -1°; C11-C12-N13-N14 -130° | 5.7
- 3: C1-O2-C3-O4 0°; O2-C3-C5-C6 -179°; C6-C7-N8-C9 1°; N8-C9-C10-C11 1°; C11-C12-N13-N14 -127° | 5.7
- 4: C1-O2-C3-O4 0°; O2-C3-C5-C6 2°; C6-C7-N8-C9 -161°; N8-C9-C10-C11 0°; C11-C12-N13-N14 -129° | 6.9

**COC(=O)c1cc(/N=C\c2cc(/N=N/c3ccon3)nnn2)c[nH]1**

- 1: C1-O2-C3-O4 4°; O2-C3-C5-C6 178°; C6-C7-N8-C9 -49°; N8-C9-C10-C11 -28°; C11-C12-N13-N14 23° | 0.0
- 2: C1-O2-C3-O4 0°; O2-C3-C5-C6 0°; C6-C7-N8-C9 -42°; N8-C9-C10-C11 -37°; C11-C12-N13-N14 138° | 7.5
- 3: C1-O2-C3-O4 2°; O2-C3-C5-C6 1°; C6-C7-N8-C9 40°; N8-C9-C10-C11 41°; C11-C12-N13-N14 -127° | 7.6
- 4: C1-O2-C3-O4 0°; O2-C3-C5-C6 -1°; C6-C7-N8-C9 -44°; N8-C9-C10-C11 -37°; C11-C12-N13-N14 -142° | 8.7